## Calculated conformers (isolated molecules, atoms numbered as in the SMILES, hydrogens last, from a machine-learned potential, ±0.1 kcal/mol)

### C#CCN(C)C(=O)CC(N)=O

conformer,shape,energy above the lowest (kcal/mol)
1,C2-C3-N4-C5 83°; C3-N4-C6-O7 -178°; N4-C6-C8-C9 -88°; C6-C8-C9-N10 -64°; C8-C9-N10-H20 170°,0.00
2,C2-C3-N4-C5 68°; C3-N4-C6-O7 3°; N4-C6-C8-C9 -92°; C6-C8-C9-N10 -58°; C8-C9-N10-H20 172°,0.16
3,C2-C3-N4-C5 -60°; C3-N4-C6-O7 7°; N4-C6-C8-C9 -93°; C6-C8-C9-N10 -58°; C8-C9-N10-H20 173°,0.22
4,C2-C3-N4-C5 63°; C3-N4-C6-O7 -7°; N4-C6-C8-C9 -173°; C6-C8-C9-N10 -15°; C8-C9-N10-H20 177°; hydrogen bond N10-H···O7 1.88 Å,0.69
5,C2-C3-N4-C5 -65°; C3-N4-C6-O7 7°; N4-C6-C8-C9 -176°; C6-C8-C9-N10 -10°; C8-C9-N10-H20 9°; hydrogen bond N10-H···O7 1.88 Å,0.74

### O[C@H]1CC=CCC1

conformer,shape,energy above the lowest (kcal/mol)
1,H8-O1-C2-C3 -50°,0.00
2,H8-O1-C2-C3 178°,0.01
3,H8-O1-C2-C3 54°,0.70

### CC(=O)O/C=C\[C@H](C=O)[N+](=O)[O-]

conformer,shape,energy above the lowest (kcal/mol)
1,C1-C2-O4-C5 177°; C2-O4-C5-C6 179°; C5-C6-C7-C8 -168°; C6-C7-C8-O9 18°; C6-C7-N10-O11 -165°,0.00
2,C1-C2-O4-C5 180°; C2-O4-C5-C6 179°; C5-C6-C7-C8 -111°; C6-C7-C8-O9 101°; C6-C7-N10-O11 -123°,0.00
3,C1-C2-O4-C5 -178°; C2-O4-C5-C6 -176°; C5-C6-C7-C8 -112°; C6-C7-C8-O9 104°; C6-C7-N10-O11 -122°,0.04
4,C1-C2-O4-C5 -179°; C2-O4-C5-C6 -177°; C5-C6-C7-C8 -135°; C6-C7-C8-O9 25°; C6-C7-N10-O11 -101°,0.36
5,C1-C2-O4-C5 -180°; C2-O4-C5-C6 -175°; C5-C6-C7-C8 28°; C6-C7-C8-O9 79°; C6-C7-N10-O11 -107°,1.04

### CCCSSCC(F)(F)F

conformer,shape,energy above the lowest (kcal/mol)
1,C1-C2-C3-S4 -180°; C2-C3-S4-S5 -63°; C3-S4-S5-C6 -94°; S4-S5-C6-C7 95°; S5-C6-C7-F8 58°,0.00
2,C1-C2-C3-S4 -64°; C2-C3-S4-S5 -62°; C3-S4-S5-C6 -95°; S4-S5-C6-C7 94°; S5-C6-C7-F8 58°,0.12
3,C1-C2-C3-S4 63°; C2-C3-S4-S5 67°; C3-S4-S5-C6 -95°; S4-S5-C6-C7 -85°; S5-C6-C7-F8 61°,0.76
4,C1-C2-C3-S4 66°; C2-C3-S4-S5 -92°; C3-S4-S5-C6 -97°; S4-S5-C6-C7 88°; S5-C6-C7-F8 177°,0.99
5,C1-C2-C3-S4 -67°; C2-C3-S4-S5 178°; C3-S4-S5-C6 95°; S4-S5-C6-C7 -92°; S5-C6-C7-F8 -176°,1.20

### C[S@](=O)[C@H]1CC[C@@H]1c1ccc(C(F)(F)F)cc1

conformer,shape,energy above the lowest (kcal/mol)
1,C1-S2-C4-C5 66°; C6-C7-C8-C9 137°; C10-C11-C12-F13 150°,0.00
2,C1-S2-C4-C5 -177°; C6-C7-C8-C9 125°; C10-C11-C12-F13 -32°,1.34
3,C1-S2-C4-C5 73°; C6-C7-C8-C9 151°; C10-C11-C12-F13 33°,1.94
4,C1-S2-C4-C5 -68°; C6-C7-C8-C9 -145°; C10-C11-C12-F13 -87°,1.97
5,C1-S2-C4-C5 74°; C6-C7-C8-C9 -28°; C10-C11-C12-F13 31°,2.01

### C[S@](=O)[C@@H]1CC[C@H]1c1ccc(C(F)(F)F)cc1

conformer,shape,energy above the lowest (kcal/mol)
1,C1-S2-C4-C5 173°; C6-C7-C8-C9 -128°; C10-C11-C12-F13 -93°,0.00
2,C1-S2-C4-C5 171°; C6-C7-C8-C9 53°; C10-C11-C12-F13 -110°,0.04
3,C1-S2-C4-C5 -72°; C6-C7-C8-C9 -32°; C10-C11-C12-F13 -35°,0.76
4,C1-S2-C4-C5 -72°; C6-C7-C8-C9 -30°; C10-C11-C12-F13 -115°,0.78
5,C1-S2-C4-C5 -71°; C6-C7-C8-C9 -31°; C10-C11-C12-F13 59°,0.81